Conformers of O=CC[C@@]12CC[C@H]1CCO2, calculated (gas phase, atoms numbered as in the SMILES, hydrogens last, ±0.1 kcal/mol)

| conformer | shape | ΔE (kcal/mol) |
| --- | --- | --- |
| 1 | O1-C2-C3-C4 -120°; C2-C3-C4-C5 76° | 0.00 |
| 2 | O1-C2-C3-C4 -13°; C2-C3-C4-C5 76° | 1.38 |
| 3 | O1-C2-C3-C4 121°; C2-C3-C4-C5 -176° | 1.72 |
| 4 | O1-C2-C3-C4 98°; C2-C3-C4-C5 -43° | 2.54 |
| 5 | O1-C2-C3-C4 -90°; C2-C3-C4-C5 -157° | 3.68 |